Calculated positions (Å) and forces (eV/Å, ±0.009), a distorted molecule. Atoms in the order of the SMILES, hydrogens last

# C=CC/C=C/[C@@H]1C[C@H]1C(=C)C

Energy above the relaxed shape: 8.60 eV

27
positions, forces
C 0.44 -2.50 -3.69 9.88 3.35 -3.32
C -0.68 -2.77 -3.26 -4.60 -5.48 -4.97
C -1.27 -2.05 -2.35 -8.81 -0.82 8.82
C -0.74 -0.93 -1.73 2.95 4.75 3.39
C -0.23 -0.86 -0.44 0.15 5.65 -7.50
C 0.25 0.42 0.03 1.67 -0.83 3.44
C 1.56 0.26 1.31 -14.59 -12.44 0.82
C 0.14 0.63 1.49 -1.02 2.05 4.63
C 0.14 2.10 2.15 1.60 -10.07 5.33
C -0.11 3.08 1.49 -3.89 8.33 -7.47
C 0.46 2.13 3.67 -7.19 4.67 -1.61
H 0.86 -3.02 -4.61 -0.22 0.86 1.56
H 1.04 -1.56 -3.19 -1.19 -2.68 -1.53
H -1.27 -3.48 -3.89 0.37 0.26 1.17
H -1.54 -2.84 -1.37 1.07 1.43 -1.81
H -2.41 -1.87 -2.34 1.21 -0.12 -1.55
H -0.73 0.13 -2.17 0.16 -1.83 -0.30
H -0.46 -1.47 0.25 -1.12 -5.31 4.88
H 0.65 1.24 -0.52 -0.46 0.42 -0.86
H 1.64 -0.88 1.40 0.61 1.66 -0.14
H 2.28 0.71 1.17 12.21 8.70 -2.13
H -0.68 -0.11 2.37 2.60 1.90 -3.16
H -0.53 3.04 0.41 1.07 -0.14 1.80
H -0.26 4.06 1.91 0.47 0.41 0.22
H -0.37 1.70 4.27 0.91 -0.14 -0.64
H 1.33 1.80 3.88 5.80 -2.62 1.54
H 0.41 3.26 3.99 0.34 -1.93 -0.62